**Deprotonation enthalpies, calculated (gas phase, 298.15 K, from a machine-learned potential, ±0.02 eV)**

**CC1COC(P(=O)(O)O)C1**

| ion formed | atom | deprotonation enthalpy (eV) |
| --- | --- | --- |
| CC1COC(P(=O)([O-])O)C1 | O | 14.279 |

**CC1COC(S)C1**

| ion formed | atom | deprotonation enthalpy (eV) |
| --- | --- | --- |
| CC1COC([S-])C1 | S | 15.167 |